**Computed conformers (gas phase, atoms numbered as in the SMILES, hydrogens last, machine-learned potential, ±0.1 kcal/mol)**

**C[Si](C)(C)[C@@H]1SCS[C@@H]2SCCC[C@H]21**

conformer: shape | energy above the lowest (kcal/mol)
1: C1-Si2-C5-S6 -28°; Si2 on C5 equatorial; S10 on C9 equatorial; C13 on C14 equatorial; S8 on C9 equatorial; C5 on C14 equatorial | 0.00
2: C1-Si2-C5-S6 -147° | 2.36
3: C1-Si2-C5-S6 -33° | 4.20
4: C1-Si2-C5-S6 180° | 5.74

**C[Si](C)(C)[C@@H]1SCS[C@H]2SCCC[C@@H]21**

1: C1-Si2-C5-S6 -68° | 0.00
2: C1-Si2-C5-S6 -66° | 2.23
3: C1-Si2-C5-S6 80° | 4.81
4: C1-Si2-C5-S6 -60° | 4.94

**O=CCCC(=O)C(=O)O**

1: O1-C2-C3-C4 1°; C2-C3-C4-C5 67°; C3-C4-C5-O6 15°; C4-C5-C7-O8 -1°; C5-C7-O9-H15 0°; hydrogen bond O9-H···O6 2.02 Å | 0.00
2: O1-C2-C3-C4 -13°; C2-C3-C4-C5 43°; C3-C4-C5-O6 -140°; C4-C5-C7-O8 5°; C5-C7-O9-H15 -1°; hydrogen bond O9-H···O6 2.00 Å | 0.62
3: O1-C2-C3-C4 0°; C2-C3-C4-C5 180°; C3-C4-C5-O6 0°; C4-C5-C7-O8 0°; C5-C7-O9-H15 0°; hydrogen bond O9-H···O6 2.02 Å | 1.27
4: O1-C2-C3-C4 -1°; C2-C3-C4-C5 -180°; C3-C4-C5-O6 108°; C4-C5-C7-O8 -1°; C5-C7-O9-H15 0°; hydrogen bond O9-H···O6 2.01 Å | 1.71

**CN(C)CC(=O)SCF**

1: C1-N2-C4-C5 78°; N2-C4-C5-O6 -154°; C4-C5-S7-C8 173°; C5-S7-C8-F9 -87° | 0.00
2: C1-N2-C4-C5 -65°; N2-C4-C5-O6 -1°; C4-C5-S7-C8 180°; C5-S7-C8-F9 -179° | 4.66
3: C1-N2-C4-C5 -58°; N2-C4-C5-O6 -34°; C4-C5-S7-C8 176°; C5-S7-C8-F9 177° | 4.81
4: C1-N2-C4-C5 67°; N2-C4-C5-O6 -67°; C4-C5-S7-C8 -179°; C5-S7-C8-F9 178° | 4.96
5: C1-N2-C4-C5 -69°; N2-C4-C5-O6 -13°; C4-C5-S7-C8 176°; C5-S7-C8-F9 -179° | 5.41